Electron affinities of radicals, calculated (isolated molecules, 298.15 K, ±2 kJ/mol):

radical	anion	electron affinity (kJ/mol)
O=C(O)[CH]C1=CC(=O)C=CC1=O	O=C1C=CC(=O)C([CH-]C(=O)O)=C1	304.5
[O]C(=O)CC1=CC(=O)C=CC1=O	O=C1C=CC(=O)C(CC(=O)[O-])=C1	380.1